## Car cut from germanium, Ge55H60, heated, 1.5 ps at each temperature, calculated

| temperature (K) | bonds left from before heating | pieces | outcome |
| --- | --- | --- | --- |
| 300 | 100% | 1 | holds its shape |
| 700 | 100% | 1 | holds its shape |
| 1100 | 100% | 1 | holds its shape |
| 1600 | 100% | 1 | holds its shape |
| 2200 | 84% | 4 | breaks up |

Pieces at the end of 2200 K: Ge55H56, H2 (hydrogen) and 2 H

## Six-legged bug cut from gold, Au60

Root-mean-square spreads of the atoms along three axes (Å): as cut 5.1 × 5.0 × 2.5, relaxed 3.8 × 2.7 × 2.2

Energy released: 52.6 eV, error not measured

## Snowman cut from gallium nitride, Ga13N13, heated, 1.5 ps at each temperature

temperature (K)  bonds left from before heating  pieces  outcome
300              97%                             1       bends but holds
700              97%                             1       bends but holds
1100             92%                             1       bends but holds
1600             92%                             1       bends but holds
2200             92%                             1       bends but holds

Relaxed (Å):
N (-3.15, -1.82, -1.43); N (-3.68, 0.76, 0.63); Ga (-3.51, -1.10, 0.27); Ga (-1.45, -1.03, -1.39); Ga (-2.78, 0.32, 2.26); Ga (-0.27, -0.26, 7.50); Ga (-2.34, 1.72, -0.28); N (-2.63, -1.56, 1.87); N (-1.05, -0.75, 5.92); N (-0.40, 0.23, 9.32); N (-1.12, 0.84, -1.43); N (-1.53, 1.22, 3.29); N (1.65, 0.07, 7.49); N (-1.57, 3.12, 0.70); Ga (-0.76, -1.73, 1.56); Ga (0.29, 0.43, -0.21); Ga (-0.49, -0.07, 4.24); Ga (1.57, 0.18, 9.39); Ga (-1.63, 4.96, 0.42); Ga (-0.58, 2.15, 1.94); Ga (1.97, 0.54, 5.81); N (-0.05, -1.47, -0.19); N (0.34, -1.32, 2.99); N (1.02, 1.36, 1.21); N (1.39, 1.00, 4.25); Ga (1.43, 0.14, 2.56)

## Tree cut from copper, Cu32

Root-mean-square spreads of the atoms along three axes (Å): as cut 2.9 × 2.4 × 2.1, relaxed 2.3 × 2.1 × 1.4

Energy released: 13.2 eV, error not measured